Enthalpies of isomers (calculated, isolated molecules, 298.15 K):

C9H8N4O (±1 kJ/mol):

isomer	ΔH relative to the lowest isomer listed (kJ/mol)
O/N=C\Nc1cccc2nnccc12	0.0
O/N=C/Nc1cccc2nnccc12	16.6

C9H11ClN2O (±2 kJ/mol):

isomer	ΔH relative to the lowest isomer listed (kJ/mol)
N=C(Cc1ccc(Cl)cc1)OCN	94.4
NC(=O)[C@H](Cl)Cc1ccc(N)cc1	0.0
NC(=O)CCCc1cccc(Cl)n1	6.0
NCC(=O)NCc1ccc(Cl)cc1	43.9
Nc1ccc(CN(C=O)CCl)cc1	57.8
CC(=O)Nc1cccc(NCCl)c1	31.0